## Isomers, calculated (isolated molecules, 298.15 K)

### C18H25N (±0.013 eV)

isomer	relative enthalpy (eV)
c1ccc2c(c1)NC[C@@H]2C[C@H]1CC[C@@H]2CC[C@@H]2CC1	0.000
c1ccc2c(c1)NC[C@@H]2CC1CC[C@@H]2CC[C@H]2CC1	0.071
c1ccc2c(c1)NC[C@@H]2C[C@@H]1CC[C@@H]2CC[C@@H]2CC1	0.078
c1ccc2c(c1)NC[C@@H]2CC1CC[C@H]2CC[C@@H]2CC1	0.107

### C9H16O4S (±0.01 eV)

isomer	relative enthalpy (eV)
CC(=O)O[C@@H]1CCCC[C@@H]1S(C)(=O)=O	0.000
CC(=O)O[C@@H]1CCCC[C@H]1S(C)(=O)=O	0.034

### C16H24BNO6 (±0.015 eV)

isomer	relative enthalpy (eV)
COC(=O)[C@@H]1CCCN(C)[C@]1(CO)OCc1ccccc1B(O)O	0.000
COC(=O)[C@@H]1CCCN(C)[C@@]1(CO)OCc1ccccc1B(O)O	0.302

### C15H19N (±0.011 eV)

isomer	relative enthalpy (eV)
C=C[C@@H](C[C@H](C=C)c1ccncc1)C(=C)C	0.000
C=C[C@H](C[C@H](C=C)C(=C)C)c1ccncc1	0.005

### C3H5NOS (±0.007 eV)

isomer	relative enthalpy (eV)
O/C=C\C=N\S	0.000
O/C=C/C=N/S	0.245
O/C=C/C=N\S	0.259
O/C=C\C=N/S	0.319

### C9H12F2O (±0.01 eV)

isomer	relative enthalpy (eV)
CC(=O)C/C=C\[C@@H]1C[C@H]1C(F)F	0.000
CC(=O)C/C=C/[C@@H]1C[C@H]1C(F)F	0.016
CC(=O)C/C=C\[C@@H]1C[C@@H]1C(F)F	0.034
CC(=O)C/C=C/[C@@H]1C[C@@H]1C(F)F	0.034

### C18H22 (±0.03 eV)

isomer	relative enthalpy (eV)
CC(C)(C)CCc1cccc(-c2ccccc2)c1	0.000
CC(C)(C)c1cccc(CCc2ccccc2)c1	0.052
CC(C)c1cccc(CCCc2ccccc2)c1	0.110
CC(C)CCc1cccc(Cc2ccccc2)c1	0.126
CC(C)(C)[C@@H](Cc1ccccc1)c1ccccc1	0.187
Cc1ccc([C@@H](c2ccccc2)C(C)(C)C)cc1	0.216
CC(CCc1ccccc1)CCc1ccccc1	0.254
c1ccc(CCCCCCc2ccccc2)cc1	0.263

### C8H15NO (±0.009 eV)

isomer	relative enthalpy (eV)
C1CN[C@@H]2CCOC[C@H]2C1	0.000
C1CN[C@@H]2CCOC[C@@H]2C1	0.133